Tautomeric equilibria, computed (isolated molecules, 298.15 K, ±0.7 kcal/mol)

tautomer A	tautomer B	ΔH (A to B) (kcal/mol)	ΔG (A to B) (kcal/mol)	B at equilibrium (%)
O=[N+]([O-])C(O)=C1NN=CC(NO)=C1CO	O=[N+]([O-])C(O)c1nncc(NO)c1CO	-9.7	-9.8	>99
O=C(C1=C(CO)C(NO)=CNN1)[N+](=O)[O-]	O=[N+]([O-])C(O)c1nncc(NO)c1CO	-32.8	-31.9	>99
[O-][N+](O)=C(O)c1[nH]ncc(=NO)c1CO	O=[N+]([O-])C(O)c1nncc(NO)c1CO	-11.5	-10.7	>99
O=[N+]([O-])C(O)c1[nH]ncc(=NO)c1CO	O=[N+]([O-])C(O)c1nncc(NO)c1CO	-2.2	-1.5	93
O=[N+]([O-])C1(CCN=c2[nH]oc3c2SCCC3)CCCOC1	O=[N+]([O-])C1(CCNc2noc3c2SCCC3)CCCOC1	-17.6	-17.4	>99